Electron affinities of radicals, computed (gas phase, 298.15 K, ±2 kJ/mol)

{"radical": "CC(=O)OC1CCC(=O)[C](C2CC2)C1", "anion": "CC(=O)OC1CCC(=O)[C-](C2CC2)C1", "electron_affinity_kj_per_mol": 164.4}
{"radical": "CC(=O)OC1C[CH]C(=O)C(C2CC2)C1", "anion": "CC(=O)OC1C[CH-]C(=O)C(C2CC2)C1", "electron_affinity_kj_per_mol": 172.6}
{"radical": "O=C(S)[CH]c1ccco1", "anion": "O=C(S)[CH-]c1ccco1", "electron_affinity_kj_per_mol": 196.3}
{"radical": "[CH2]C(=O)OC1CCC(=O)C(C2CC2)C1", "anion": "[CH2-]C(=O)OC1CCC(=O)C(C2CC2)C1", "electron_affinity_kj_per_mol": 202.3}
{"radical": "CC(C)c1csc([S])n1", "anion": "CC(C)c1csc([S-])n1", "electron_affinity_kj_per_mol": 260.9}
{"radical": "O=C([S])Cc1ccco1", "anion": "O=C([S-])Cc1ccco1", "electron_affinity_kj_per_mol": 286.4}